## Proton affinities of CC(C)(C)c1ncccc1O, computed (gas phase, 298.15 K, ±2 kJ/mol)

ion formed: atom | proton affinity (kJ/mol)
CC(C)(C)c1[nH+]cccc1O: N | 966.7
CC(C)(C)c1ncccc1[OH2+]: O | 751.4